**Electron affinities of radicals, computed (gas phase, 298.15 K, from a machine-learned potential, ±1.9 kJ/mol)**

radical,anion,electron affinity (kJ/mol)
C=C[C](CO)S(C)=O,C=C[C-](CO)S(C)=O,188
O=C[CH]CCCC=O,O=C[CH-]CCCC=O,192
[CH2]S(=O)C(C=C)CO,C=CC(CO)S([CH2-])=O,210
C=C[CH]C(=O)CC(C)=O,C=C[CH-]C(=O)CC(C)=O,212
C=C[CH]C(=O)CC=O,C=C[CH-]C(=O)CC=O,218
[CH2]C(=O)CC(=O)CC=C,C=CCC(=O)CC([CH2-])=O,225
C=CC(C[O])S(C)=O,C=CC(C[O-])S(C)=O,248
C=CCC(=O)[CH]C(C)=O,C=CCC(=O)[CH-]C(C)=O,281
C=CCC(=O)[CH]C=O,C=CCC(=O)[CH-]C=O,290